Reaction enthalpies from bond strengths, computed (gas phase, 298.15 K, bond dissociation enthalpies in kJ/mol, ±2 kJ/mol):

CSCOC=CS(C)=O + O -> CSCOO + C=CS(C)=O; broken O-C in CSCOC=CS(C)=O 411, O-H in O 496; formed O-O in CSCOO 183, C-H in C=CS(C)=O 463; ΔH 907 - 646 = 261 kJ/mol

Cc1ccc(COC=CCC(=O)O)cc1 + OO -> Cc1ccc(COO)cc1 + O=C(O)CC=CO; broken O-C in Cc1ccc(COC=CCC(=O)O)cc1 421, O-O in OO 210; formed O-O in Cc1ccc(COO)cc1 188, C-O in O=C(O)CC=CO 469; ΔH 631 - 657 = -26 kJ/mol